# Geometry, calculated (gas phase, Å, at the energy minimum)

32
C11H14BF2NO3
C 0.4374 -0.1340 1.9363
N -0.2799 -2.2960 0.1093
H 1.9613 -0.2906 3.6108
O -3.6261 -0.7413 -0.2376
H -0.5541 2.1655 0.9344
H 1.5624 1.5445 0.0562
F 3.2514 0.0456 -1.3215
C -1.5066 -2.2949 0.9443
C -0.5670 1.3357 0.2318
C -3.0693 -0.2583 0.7185
C 1.2485 -0.2235 2.8260
H 2.5612 -0.6035 0.4314
H 0.5212 -2.4935 0.6982
H -1.4354 1.4537 -0.4176
B 0.8050 2.2718 -1.8366
F 2.5184 -1.9889 -0.9945
H -2.3373 -2.6736 0.3526
O 1.8369 2.2652 -2.7259
H -1.3683 -2.9401 1.8080
C 0.9504 -0.2285 -1.0155
O -0.2029 3.1680 -2.0147
H -0.0516 3.7244 -2.7825
C -1.8339 -0.8242 1.3732
H -1.9572 -0.7194 2.4510
C 2.3246 -0.7007 -0.6252
H 0.8902 -0.3792 -2.0949
H 2.5095 1.6128 -2.5167
H -3.4414 0.6815 1.1632
C 0.7350 1.2769 -0.6122
C -0.2254 -0.9198 -0.3291
C -0.5822 -0.0475 0.8882
H -1.0749 -0.7883 -1.0088
SMILES: C#C[C@@]12C[C@H](B(O)O)[C@@H](C(F)F)[C@H]1NC[C@@H]2C=O

30
C8H17N2O2P
H -0.5944 0.9788 2.2520
C 0.6667 -3.2350 1.4096
P 2.7125 0.2089 -0.7058
H -4.4124 -0.2861 -1.1011
H 1.9765 1.7655 -2.4639
H 1.1602 -4.1842 1.2306
C -4.2268 0.4248 -0.3004
H -4.6741 0.0608 0.6216
C 0.9759 -0.4198 -0.9090
C 0.5012 -1.1700 0.2969
H -4.6952 1.3673 -0.5756
H 1.6354 2.3148 -0.0028
O 0.9946 -2.4228 0.2861
O -2.0610 0.9417 -1.1614
N -0.2397 -0.7936 1.2604
H 2.0954 1.2951 1.3812
H 3.3287 2.2053 0.5155
H 1.0075 -1.1275 -1.7382
N -2.2149 0.5237 1.0595
H -0.3738 1.2102 0.5128
H -0.4099 -3.3680 1.4854
C -0.7855 0.5480 1.2705
H 0.2856 0.3812 -1.1699
H 3.7456 1.6855 -2.3274
H -2.7854 0.1056 1.7723
C 2.8269 1.1000 -2.3077
H 1.0282 -2.7795 2.3288
C 2.4008 1.6467 0.3957
H 2.8700 0.3799 -3.1238
C -2.7386 0.6427 -0.1918
SMILES: CO/C(CP(C)C)=N/CNC(C)=O

30
C8H17N2O2P
H 0.4528 1.9206 -1.1494
P -1.4157 0.8687 -2.3382
C 0.8022 -1.6343 3.6547
H 1.9157 -1.5109 1.0972
H -1.1429 3.2991 -2.5979
H 1.3626 -2.5488 -2.8903
C 0.6768 -0.1383 -0.8060
H -3.3607 1.4105 -1.0066
C 1.1712 -1.4933 -2.7315
H 0.9932 1.0305 -2.5831
O 1.0039 -1.3470 -1.3238
C -1.4782 2.4731 -3.2271
O 1.0334 -2.8175 3.4573
H 0.5024 0.0019 5.0629
H -2.1447 0.5550 -0.0508
C -2.2943 1.3313 -0.7990
H -0.3581 -1.5053 5.4266
H -1.9321 2.2783 -0.3966
H -2.5022 2.6642 -3.5455
H 0.2270 -1.9850 1.0446
H -0.8545 2.4251 -4.1190
N 0.6058 0.0093 0.4529
C 0.8976 -1.1519 1.2644
H 2.0261 -0.9168 -3.0834
C 0.3341 0.9980 -1.7156
H 0.2706 -1.2012 -3.2683
H 1.3780 -1.4137 5.6846
H 0.5329 0.2261 2.8052
C 0.5676 -1.0838 5.0401
N 0.7295 -0.7441 2.6418
SMILES: CO/C(CP(C)C)=N\CNC(C)=O

14
C4H7FO2
H -0.4131 -1.8132 -0.5109
H -1.1131 1.2331 1.4781
H -1.4669 -0.4193 -0.4051
F -0.4645 -1.2653 1.9228
H 1.2245 -0.6721 1.0197
O 1.3982 0.4662 -1.3762
C 0.3419 -0.1018 -1.4754
H 0.4497 1.6863 0.7659
H 0.2776 0.1432 -3.3231
O -0.2902 -0.2600 -2.6542
C 0.1653 -0.4183 1.0079
H 0.3635 1.1502 2.4485
C -0.0482 1.0051 1.4526
C -0.4248 -0.7342 -0.3506
SMILES: C[C@@H](F)CC(=O)O

33
C14H14N2S3
H 2.3680 1.3117 -3.0373
H -2.4444 -6.3008 0.9752
C 0.7461 0.9612 -1.7067
S 2.0504 3.9069 -0.3710
C -0.7169 -3.5516 1.8991
C -0.5973 -0.1416 0.8177
C -0.2567 1.2660 0.6714
H 1.2445 0.1976 -1.1089
C 2.7631 2.5691 -1.3721
N -2.6466 -4.4590 0.0866
H 1.0987 3.7514 1.7782
C -1.2774 -2.6828 0.9617
N -2.7323 1.2159 -1.7244
C -2.0975 -5.2759 0.9902
H 0.0262 -3.1903 2.5952
S 1.4214 1.3974 1.3776
H 2.7763 3.1957 1.8188
C 1.7793 1.8980 -2.3274
C -2.2398 -3.1922 0.0806
H 3.2222 1.8440 -0.7007
C -1.6631 1.4221 -1.3328
H 3.5602 3.0380 -1.9468
S -1.3501 2.3185 1.6967
H 1.2698 2.6689 -2.9104
H -0.1541 2.7545 -0.8646
C -1.1371 -4.8716 1.9105
C -0.3100 1.6771 -0.8289
H -2.4578 2.1162 0.9672
C 1.8399 3.1433 1.2631
H 0.2337 0.4382 -2.5128
H -2.6925 -2.5367 -0.6523
H -0.7313 -5.5785 2.6189
C -0.8950 -1.3108 0.8883
SMILES: N#C[C@@H]1CCCSCS[C@]1(S)C#Cc1cccnc1

20
C4H8F3N3OS
H -2.1982 -0.3547 -2.0399
N -0.5240 -1.1710 -0.2887
N -0.1593 0.5398 1.1563
H 1.3369 0.3777 -2.5076
H -0.4092 -2.1600 -0.4767
O -0.5551 1.0728 2.3876
N -0.2496 -0.2481 -1.3102
H -0.5139 1.1072 0.3955
F 1.0252 2.6472 2.2877
H -0.9909 0.2670 -3.1809
S -0.4995 -1.9016 2.2424
F 1.5048 0.7797 3.2179
C 1.1392 -0.3742 -1.7471
C -0.4058 -0.8154 1.0184
H -1.0697 -1.4728 -2.8395
H 1.7951 -0.2011 -0.8980
C 0.5266 1.6386 3.0025
H 1.3424 -1.3673 -2.1659
F 0.0875 2.1070 4.1519
C -1.1825 -0.4708 -2.4057
SMILES: CN(C)NC(=S)NOC(F)(F)F